Heats of reaction (calculated, gas phase, 298.15 K, machine-learned potential, ±3 kJ/mol):

reaction	heat of reaction (kJ/mol)	Gibbs energy of reaction (kJ/mol)	log10 K
CC(=O)C(Cl)C(O)S(C)=O + Cl → CC(=O)CC(O)S(C)=O + ClCl	106.9	103.2	-18.1
CC(=O)C=CS(C)=O + O → CC(=O)CC(O)S(C)=O	-59.8	-11.3	2.0
CC(O)CC(O)S(C)=O → CC(=O)CC(O)S(C)=O + [H][H]	54.9	16.7	-2.9
CC(C)=O + CC(O)S(C)=O → CC(=O)CC(O)S(C)=O + C	-12.6	-3.0	0.5
CC(CC(O)S(C)=O)=NO + O → CC(=O)CC(O)S(C)=O + NO	42.8	34.3	-6.0
CN=C(C)CC(O)S(C)=O + O → CC(=O)CC(O)S(C)=O + CN	7.7	2.2	-0.4
CCC(C)=O + CS(=O)CO → CC(=O)CC(O)S(C)=O + C	-32.3	-21.0	3.7
CS(=O)C(O)CC(C)(O)C#N → CC(=O)CC(O)S(C)=O + C#N	44.4	-8.8	1.5
CC(=O)CC(O)(Cl)[N+](=O)[O-] + Cl → CC(=O)CC(O)[N+](=O)[O-] + ClCl	115.7	112.4	-19.7
CC(=O)CC(=O)[N+](=O)[O-] + [H][H] → CC(=O)CC(O)[N+](=O)[O-]	-96.8	-57.9	10.1
CC(CC(O)[N+](=O)[O-])=NO + O → CC(=O)CC(O)[N+](=O)[O-] + NO	45.9	39.9	-7.0
CC(=O)C=C[N+](=O)[O-] + O → CC(=O)CC(O)[N+](=O)[O-]	-71.8	-22.1	3.9
CC=O + CCC(O)[N+](=O)[O-] → CC(=O)CC(O)[N+](=O)[O-] + C	-37.3	-26.6	4.7
CC(O)(C#N)CC(O)[N+](=O)[O-] → CC(=O)CC(O)[N+](=O)[O-] + C#N	38.4	-12.1	2.1
CC(O)CC(O)[N+](=O)[O-] → CC(=O)CC(O)[N+](=O)[O-] + [H][H]	67.7	29.3	-5.1
CC(O)(O)CC(O)[N+](=O)[O-] → CC(=O)CC(O)[N+](=O)[O-] + O	26.6	-26.3	4.6
CC(=O)C=Cc1ccc(C#N)cc1 + O → CC(=O)CC(O)c1ccc(C#N)cc1	-37.9	9.9	-1.7
CN=C(C)CC(O)c1ccc(C#N)cc1 + O → CC(=O)CC(O)c1ccc(C#N)cc1 + CN	8.4	2.8	-0.5
CC + N#Cc1ccc(C(O)CC=O)cc1 → CC(=O)CC(O)c1ccc(C#N)cc1 + C	-45.2	-43.0	7.5
CC(CC(O)c1ccc(C#N)cc1)=NO + O → CC(=O)CC(O)c1ccc(C#N)cc1 + NO	44.2	36.8	-6.5
CC(=O)CC(O)c1ccc(C#N)c(Cl)c1 + Cl → CC(=O)CC(O)c1ccc(C#N)cc1 + ClCl	114.6	111.8	-19.6
CC(=O)CC(O)c1ccc(C#N)c([N+](=O)[O-])c1 + O → CC(=O)CC(O)c1ccc(C#N)cc1 + O[N+](=O)[O-]	100.6	93.1	-16.3
COC(C)(O)CC(O)c1ccc(C#N)cc1 → CC(=O)CC(O)c1ccc(C#N)cc1 + CO	35.0	-24.6	4.3
CC(=O)CC(O)c1ccc(C#N)cc1[N+](=O)[O-] + O → CC(=O)CC(O)c1ccc(C#N)cc1 + O[N+](=O)[O-]	109.4	100.4	-17.6